# Reaction enthalpies from bond strengths (computed, gas phase, 298.15 K, bond dissociation enthalpies in kcal/mol, ±0.6 kcal/mol)

C#CCN1C=CNC=C1 + ammonia (N) → NCN1C=CNC=C1 + acetylene (C#C); broken C-C in C#CCN1C=CNC=C1 112.6, N-H in ammonia (N) 107.2; formed C-N in NCN1C=CNC=C1 79.1, C-H in acetylene (C#C) 133.2; ΔH 219.8 - 212.3 = 7.5 kcal/mol

CC(=O)OC(=O)CCC(=O)CC(=O)O + hydrogen bromide (Br) → O=C(O)CBr + CC(=O)OC(=O)CCC=O; broken C-C in CC(=O)OC(=O)CCC(=O)CC(=O)O 79.5, Br-H in hydrogen bromide (Br) 87.2; formed C-Br in O=C(O)CBr 62.0, C-H in CC(=O)OC(=O)CCC=O 90.8; ΔH 166.7 - 152.8 = 13.9 kcal/mol

c1ccc(N2CCNCC2)cc1 + hydrogen peroxide (OO) → ON1CCNCC1 + phenol (Oc1ccccc1); broken N-C in c1ccc(N2CCNCC2)cc1 94.9, O-O in hydrogen peroxide (OO) 50.1; formed N-O in ON1CCNCC1 62.5, C-O in phenol (Oc1ccccc1) 111.3; ΔH 145.0 - 173.8 = -28.8 kcal/mol

CC(C)CC(=O)CC=O + chloromethane (CCl) → CC(=O)CC(=O)CC(C)C + hydrogen chloride (Cl); broken C-H in CC(C)CC(=O)CC=O 88.9, C-Cl in chloromethane (CCl) 83.6; formed C-C in CC(=O)CC(=O)CC(C)C 85.5, H-Cl in hydrogen chloride (Cl) 103.0; ΔH 172.5 - 188.5 = -16.0 kcal/mol